## Computed acidities (isolated molecules, 298.15 K, machine-learned potential, ±0.5 kcal/mol)

### CNCc1ccccc1

{"ion_formed": "C[N-]Cc1ccccc1", "atom": "N", "deprotonation_enthalpy_kcal_per_mol": 387.1}

### COC(=O)CNCC(=O)OC

{"ion_formed": "COC(=O)[CH-]NCC(=O)OC", "atom": "C", "deprotonation_enthalpy_kcal_per_mol": 366.8}
{"ion_formed": "COC(=O)C[N-]CC(=O)OC", "atom": "N", "deprotonation_enthalpy_kcal_per_mol": 379.2}

### COC(=O)CNCC(C)=O

{"ion_formed": "COC(=O)CN[CH-]C(C)=O", "atom": "C", "deprotonation_enthalpy_kcal_per_mol": 359.7}
{"ion_formed": "[CH2-]C(=O)CNCC(=O)OC", "atom": "C", "deprotonation_enthalpy_kcal_per_mol": 361.6}
{"ion_formed": "COC(=O)[CH-]NCC(C)=O", "atom": "C", "deprotonation_enthalpy_kcal_per_mol": 366.1}
{"ion_formed": "COC(=O)C[N-]CC(C)=O", "atom": "N", "deprotonation_enthalpy_kcal_per_mol": 376.4}